Computed conformers (isolated molecules, atoms numbered as in the SMILES, hydrogens last, ±0.004 eV)

COC(=O)COCOCc1ccc(C)cc1

{"conformer": "1", "shape": "C1-O2-C3-O4 -3°; O2-C3-C5-O6 -143°; C3-C5-O6-C7 84°; C5-O6-C7-O8 -57°; O6-C7-O8-C9 -75°", "delta_e_ev": 0.000}
{"conformer": "2", "shape": "C1-O2-C3-O4 -3°; O2-C3-C5-O6 -37°; C3-C5-O6-C7 -79°; C5-O6-C7-O8 68°; O6-C7-O8-C9 74°", "delta_e_ev": 0.058}
{"conformer": "3", "shape": "C1-O2-C3-O4 -1°; O2-C3-C5-O6 177°; C3-C5-O6-C7 76°; C5-O6-C7-O8 65°; O6-C7-O8-C9 68°", "delta_e_ev": 0.059}
{"conformer": "4", "shape": "C1-O2-C3-O4 0°; O2-C3-C5-O6 -175°; C3-C5-O6-C7 -78°; C5-O6-C7-O8 -66°; O6-C7-O8-C9 -69°", "delta_e_ev": 0.060}
{"conformer": "5", "shape": "C1-O2-C3-O4 -3°; O2-C3-C5-O6 -12°; C3-C5-O6-C7 -165°; C5-O6-C7-O8 65°; O6-C7-O8-C9 63°", "delta_e_ev": 0.071}

O=C(C1CCCCC1)[C@H]1CC[C@@H](Sc2ncnc3nsnc23)O1

{"conformer": "1", "shape": "O1-C2-C3-C4 -16°; O1-C2-C9-C10 42°; C11-C12-S13-C14 51°; C12-S13-C14-N15 5°; C2 on C3 equatorial", "delta_e_ev": 0.000}
{"conformer": "2", "shape": "O1-C2-C3-C4 -87°; O1-C2-C9-C10 -98°; C11-C12-S13-C14 -79°; C12-S13-C14-N15 2°; C2 on C3 equatorial", "delta_e_ev": 0.074}
{"conformer": "3", "shape": "O1-C2-C3-C4 -78°; O1-C2-C9-C10 -111°; C11-C12-S13-C14 169°; C12-S13-C14-N15 22°; C2 on C3 equatorial", "delta_e_ev": 0.108}
{"conformer": "4", "shape": "O1-C2-C3-C4 72°; O1-C2-C9-C10 -98°; C11-C12-S13-C14 -79°; C12-S13-C14-N15 0°; C2 on C3 equatorial", "delta_e_ev": 0.154}
{"conformer": "5", "shape": "O1-C2-C3-C4 35°; O1-C2-C9-C10 -100°; C11-C12-S13-C14 -70°; C12-S13-C14-N15 168°; C2 on C3 equatorial", "delta_e_ev": 0.237}

C#CCCN(C)C(=O)CS

{"conformer": "1", "shape": "C2-C3-C4-N5 62°; C3-C4-N5-C6 -96°; C4-N5-C7-O8 1°; N5-C7-C9-S10 -83°; C7-C9-S10-H21 -55°", "delta_e_ev": 0.000}
{"conformer": "2", "shape": "C2-C3-C4-N5 -63°; C3-C4-N5-C6 -79°; C4-N5-C7-O8 175°; N5-C7-C9-S10 84°; C7-C9-S10-H21 53°", "delta_e_ev": 0.023}
{"conformer": "3", "shape": "C2-C3-C4-N5 -61°; C3-C4-N5-C6 95°; C4-N5-C7-O8 -3°; N5-C7-C9-S10 -176°; C7-C9-S10-H21 -6°", "delta_e_ev": 0.029}
{"conformer": "4", "shape": "C2-C3-C4-N5 -177°; C3-C4-N5-C6 84°; C4-N5-C7-O8 -6°; N5-C7-C9-S10 -81°; C7-C9-S10-H21 -59°", "delta_e_ev": 0.030}
{"conformer": "5", "shape": "C2-C3-C4-N5 179°; C3-C4-N5-C6 -66°; C4-N5-C7-O8 -169°; N5-C7-C9-S10 -83°; C7-C9-S10-H21 -57°", "delta_e_ev": 0.035}

O=S(=O)(NC(F)(F)F)c1nc[nH]n1

{"conformer": "1", "shape": "O1-S2-N4-C5 -41°; S2-N4-C5-F6 74°; O1-S2-C9-N10 159°", "delta_e_ev": 0.000}
{"conformer": "2", "shape": "O1-S2-N4-C5 170°; S2-N4-C5-F6 45°; O1-S2-C9-N10 -92°", "delta_e_ev": 0.046}